# Electron affinities of radicals (computed, gas phase, 298.15 K, ±0.019 eV)

radical	anion	electron affinity (eV)
[O]CCN=CCS	[O-]CCN=CCS	2.207
[O]CCC=NCF	[O-]CCC=NCF	2.208
[O]CN=CCC1CC1	[O-]CN=CCC1CC1	2.267
[O]CCN=CCF	[O-]CCN=CCF	2.268
[O]CN=CCCc1ccccc1	[O-]CN=CCCc1ccccc1	2.311
[O]CCN=CCBr	[O-]CCN=CCBr	2.326
OCCC=NC[S]	OCCC=NC[S-]	2.373
[O]CC=NCF	[O-]CC=NCF	2.424
[O]CN=CCS	[O-]CN=CCS	2.439
[O]CCC=NCBr	[O-]CCC=NCBr	2.473
OCCN=CC[S]	OCCN=CC[S-]	2.479
OCN=CC[S]	OCN=CC[S-]	2.480
[O]CN=CCF	[O-]CN=CCF	2.486
[O]CN=CCBr	[O-]CN=CCBr	2.550